Computed bonds broken and formed (isolated molecules, 298.15 K, bond dissociation enthalpies in kJ/mol, from a machine-learned potential, ±2 kJ/mol):

N#CCC(C=O)=NO + ammonia (N) → hydroxylamine (NO) + N#CCC(=N)C=O: ΔH 61.0 kJ/mol
  broken: O-N in N#CCC(C=O)=NO 276.7, N-H in ammonia (N) 448.6
  formed: O-N in hydroxylamine (NO) 265.9, N-H in N#CCC(=N)C=O 398.4